Calculated conformers (gas phase, atoms numbered as in the SMILES, hydrogens last, from a machine-learned potential, ±0.1 kcal/mol)

CC(=O)N[C@@H](N)[C@@](C)(CN)[C@H]1CCSC[C@@H]1C(C)C:

| conformer | shape | relative energy (kcal/mol) |
| --- | --- | --- |
| 1 | C1-C2-N4-C5 174°; C2-N4-C5-N6 67°; N4-C5-N6-H25 -62°; N4-C5-C7-C8 -72°; C5-C7-C9-N10 -80°; hydrogen bond N4-H···N10 1.99 Å | 0.00 |
| 2 | C1-C2-N4-C5 -177°; C2-N4-C5-N6 119°; N4-C5-N6-H25 -67°; N4-C5-C7-C8 -168°; C5-C7-C9-N10 -47°; hydrogen bond N6-H···N10 2.24 Å | 0.80 |
| 3 | C1-C2-N4-C5 176°; C2-N4-C5-N6 69°; N4-C5-N6-H25 -175°; N4-C5-C7-C8 -76°; C5-C7-C9-N10 -75°; C7 on C11 equatorial; C17 on C16 equatorial; hydrogen bond N4-H···N10 1.97 Å; hydrogen bond N6-H···O3 2.27 Å | 2.41 |
| 4 | C1-C2-N4-C5 -171°; C2-N4-C5-N6 128°; N4-C5-N6-H25 173°; N4-C5-C7-C8 59°; C5-C7-C9-N10 63°; hydrogen bond N6-H···N10 2.07 Å | 3.61 |
| 5 | C1-C2-N4-C5 -163°; C2-N4-C5-N6 85°; N4-C5-N6-H25 74°; N4-C5-C7-C8 -158°; C5-C7-C9-N10 -48° | 6.45 |

CC(=O)N[C@@H](N)[C@](C)(CN)[C@@H]1CCSC[C@@H]1C(C)C:

| conformer | shape | relative energy (kcal/mol) |
| --- | --- | --- |
| 1 | C1-C2-N4-C5 176°; C2-N4-C5-N6 131°; N4-C5-N6-H25 52°; N4-C5-C7-C8 37°; C5-C7-C9-N10 54°; C7 on C11 equatorial; C17 on C16 axial | 0.00 |
| 2 | C1-C2-N4-C5 -176°; C2-N4-C5-N6 125°; N4-C5-N6-H25 -62°; N4-C5-C7-C8 -159°; C5-C7-C9-N10 -67°; C7 on C11 equatorial; C17 on C16 axial; hydrogen bond N10-H···O3 2.06 Å | 0.50 |
| 3 | C1-C2-N4-C5 -179°; C2-N4-C5-N6 116°; N4-C5-N6-H25 -57°; N4-C5-C7-C8 -178°; C5-C7-C9-N10 180° | 5.38 |
| 4 | C1-C2-N4-C5 -177°; C2-N4-C5-N6 135°; N4-C5-N6-H25 -68°; N4-C5-C7-C8 -177°; C5-C7-C9-N10 57°; hydrogen bond N10-H···O3 2.12 Å | 5.70 |
| 5 | C1-C2-N4-C5 -172°; C2-N4-C5-N6 124°; N4-C5-N6-H25 -65°; N4-C5-C7-C8 176°; C5-C7-C9-N10 162°; C7 on C11 equatorial; C17 on C16 axial | 6.17 |

NC(=O)c1nc(-c2ccccc2)co1:

| conformer | shape | relative energy (kcal/mol) |
| --- | --- | --- |
| 1 | H15-N1-C2-O3 0°; N1-C2-C4-N5 0°; N5-C6-C7-C8 0° | 0.00 |
| 2 | H15-N1-C2-O3 180°; N1-C2-C4-N5 180°; N5-C6-C7-C8 1° | 3.08 |

COc1nnc(N(C#CP(C)C)S(=O)(=O)c2ccn[nH]2)s1:

| conformer | shape | relative energy (kcal/mol) |
| --- | --- | --- |
| 1 | C1-O2-C3-N4 0°; N5-C6-N7-C8 -144°; C6-N7-S13-O14 167°; N7-S13-C16-C17 -116°; hydrogen bond N20-H···N5 2.10 Å | 0.00 |
| 2 | C1-O2-C3-N4 0°; N5-C6-N7-C8 111°; C6-N7-S13-O14 -160°; N7-S13-C16-C17 124°; hydrogen bond N20-H···N5 2.08 Å | 0.02 |
| 3 | C1-O2-C3-N4 1°; N5-C6-N7-C8 147°; C6-N7-S13-O14 -167°; N7-S13-C16-C17 114°; hydrogen bond N20-H···N5 2.12 Å | 0.47 |

C=C[C@@H](N/C=C/CC(=O)O)C1CCC1:

| conformer | shape | relative energy (kcal/mol) |
| --- | --- | --- |
| 1 | C1-C2-C3-N4 -4°; C2-C3-N4-C5 -72°; C3-N4-C5-C6 -9°; C5-C6-C7-C8 -113°; C6-C7-C8-O9 111° | 0.00 |
| 2 | C1-C2-C3-N4 133°; C2-C3-N4-C5 -82°; C3-N4-C5-C6 15°; C5-C6-C7-C8 125°; C6-C7-C8-O9 10° | 0.96 |
| 3 | C1-C2-C3-N4 8°; C2-C3-N4-C5 -152°; C3-N4-C5-C6 8°; C5-C6-C7-C8 123°; C6-C7-C8-O9 6° | 0.97 |
| 4 | C1-C2-C3-N4 119°; C2-C3-N4-C5 -62°; C3-N4-C5-C6 147°; C5-C6-C7-C8 129°; C6-C7-C8-O9 13° | 1.12 |
| 5 | C1-C2-C3-N4 -121°; C2-C3-N4-C5 -148°; C3-N4-C5-C6 18°; C5-C6-C7-C8 119°; C6-C7-C8-O9 7° | 1.40 |

C=C[C@@H](N/C=C\CC(=O)O)C1CCC1:

| conformer | shape | relative energy (kcal/mol) |
| --- | --- | --- |
| 1 | C1-C2-C3-N4 126°; C2-C3-N4-C5 -67°; C3-N4-C5-C6 -166°; C5-C6-C7-C8 73°; C6-C7-C8-O9 -84°; hydrogen bond N4-H···O9 2.11 Å | 0.00 |
| 2 | C1-C2-C3-N4 122°; C2-C3-N4-C5 -65°; C3-N4-C5-C6 164°; C5-C6-C7-C8 -71°; C6-C7-C8-O9 84°; hydrogen bond N4-H···O9 2.11 Å | 0.57 |
| 3 | C1-C2-C3-N4 124°; C2-C3-N4-C5 -64°; C3-N4-C5-C6 -167°; C5-C6-C7-C8 73°; C6-C7-C8-O9 -84°; hydrogen bond N4-H···O9 2.12 Å | 1.13 |
| 4 | C1-C2-C3-N4 129°; C2-C3-N4-C5 -166°; C3-N4-C5-C6 172°; C5-C6-C7-C8 -74°; C6-C7-C8-O9 82°; hydrogen bond N4-H···O9 2.11 Å | 2.87 |
| 5 | C1-C2-C3-N4 121°; C2-C3-N4-C5 -63°; C3-N4-C5-C6 152°; C5-C6-C7-C8 109°; C6-C7-C8-O9 19° | 4.46 |